Conformers, computed (isolated molecules, atoms numbered as in the SMILES, hydrogens last, from a machine-learned potential, ±0.004 eV)

O=C(O)[C@@H]1CCC[C@H](S)[C@H]1S(=O)(=O)c1cnn[nH]1

| conformer | shape | ΔE (eV) |
| --- | --- | --- |
| 1 | O1-C2-O3-H19 2°; O1-C2-C4-C5 96°; C7-C8-S9-H28 -37°; C8-C10-S11-O12 6°; C10-S11-C14-C15 114°; C2 on C4 equatorial; S9 on C8 equatorial; S11 on C10 equatorial; hydrogen bond N18-H···O1 2.07 Å | 0.000 |
| 2 | O1-C2-O3-H19 -6°; O1-C2-C4-C5 -117°; C7-C8-S9-H28 178°; C8-C10-S11-O12 -41°; C10-S11-C14-C15 -100°; C2 on C4 equatorial; S9 on C8 equatorial; S11 on C10 equatorial; hydrogen bond N18-H···O1 1.98 Å | 0.044 |
| 3 | O1-C2-O3-H19 2°; O1-C2-C4-C5 91°; C7-C8-S9-H28 156°; C8-C10-S11-O12 139°; C10-S11-C14-C15 -65°; C2 on C4 equatorial; S9 on C8 equatorial; S11 on C10 equatorial | 0.082 |
| 4 | O1-C2-O3-H19 2°; O1-C2-C4-C5 90°; C7-C8-S9-H28 68°; C8-C10-S11-O12 19°; C10-S11-C14-C15 -76°; C2 on C4 equatorial; S9 on C8 equatorial; S11 on C10 equatorial | 0.126 |
| 5 | O1-C2-O3-H19 2°; O1-C2-C4-C5 96°; C7-C8-S9-H28 177°; C8-C10-S11-O12 -72°; C10-S11-C14-C15 -94°; C2 on C4 equatorial; S9 on C8 equatorial; S11 on C10 equatorial | 0.129 |

C=C[C@@H]1CC(=O)N(C=C)C1

| conformer | shape | ΔE (eV) |
| --- | --- | --- |
| 1 | C1-C2-C3-C4 -123°; C5-N7-C8-C9 -172° | 0.000 |
| 2 | C1-C2-C3-C4 -122°; C5-N7-C8-C9 173° | 0.026 |
| 3 | C1-C2-C3-C4 -7°; C5-N7-C8-C9 -172° | 0.036 |
| 4 | C1-C2-C3-C4 9°; C5-N7-C8-C9 174° | 0.043 |

C=C[C@@H](O/C=C/c1ccccc1)C(=C)C

| conformer | shape | ΔE (eV) |
| --- | --- | --- |
| 1 | C1-C2-C3-O4 -5°; C2-C3-O4-C5 -166°; C3-O4-C5-C6 -3°; C5-C6-C7-C8 153°; C2-C3-C13-C14 97° | 0.000 |
| 2 | C1-C2-C3-O4 -4°; C2-C3-O4-C5 -175°; C3-O4-C5-C6 172°; C5-C6-C7-C8 158°; C2-C3-C13-C14 110° | 0.029 |
| 3 | C1-C2-C3-O4 123°; C2-C3-O4-C5 -166°; C3-O4-C5-C6 -2°; C5-C6-C7-C8 -25°; C2-C3-C13-C14 98° | 0.039 |
| 4 | C1-C2-C3-O4 -148°; C2-C3-O4-C5 -171°; C3-O4-C5-C6 -180°; C5-C6-C7-C8 -20°; C2-C3-C13-C14 110° | 0.048 |
| 5 | C1-C2-C3-O4 140°; C2-C3-O4-C5 -77°; C3-O4-C5-C6 3°; C5-C6-C7-C8 -155°; C2-C3-C13-C14 116° | 0.059 |